**Effects of one substituent, calculated (isolated molecules, 298.15 K, ±0.5 kcal/mol)**

**Bond dissociation enthalpy**

| substituent | molecule | product | bond dissociation enthalpy (kcal/mol) |
| --- | --- | --- | --- |
| dimethylamino | CN(C)N1CCC(Cl)C1 | CN(C)N1[CH]C(Cl)CC1 + [H] | 85.3 |
| phenyl | ClC1CCN(c2ccccc2)C1 | ClC1[CH]N(c2ccccc2)CC1 + [H] | 85.7 |
| ethyl | CCN1CCC(Cl)C1 | CCN1[CH]C(Cl)CC1 + [H] | 87.2 |
| benzyl | ClC1CCN(Cc2ccccc2)C1 | ClC1[CH]N(Cc2ccccc2)CC1 + [H] | 87.4 |
| acetyl | CC(=O)N1CCC(Cl)C1 | CC(=O)N1[CH]C(Cl)CC1 + [H] | 88.3 |
| trifluoromethyl | FC(F)(F)N1CCC(Cl)C1 | FC(F)(F)N1[CH]C(Cl)CC1 + [H] | 89.6 |
| carboxy | O=C(O)N1CCC(Cl)C1 | O=C(O)N1[CH]C(Cl)CC1 + [H] | 89.7 |
| nitro | O=[N+]([O-])N1CCC(Cl)C1 | O=[N+]([O-])N1[CH]C(Cl)CC1 + [H] | 90.3 |

**Deprotonation enthalpy**

| substituent | molecule | product | deprotonation enthalpy (kcal/mol) |
| --- | --- | --- | --- |
| nitro | CC(S)CC[N+](=O)[O-] | CC(S)C[CH-][N+](=O)[O-] | 350.6 |
| formyl | CC(S)CCC=O | CC(S)C[CH-]C=O | 358.4 |
| methylsulfonyl | CC(S)CCS(C)(=O)=O | CC(S)C[CH-]S(C)(=O)=O | 360.1 |
| acetyl | CC(=O)CCC(C)S | CC(=O)[CH-]CC(C)S | 360.3 |
| carboxy | CC(S)CCC(=O)O | CC(S)C[CH-]C(=O)O | 361.4 |
| methoxycarbonyl | COC(=O)CCC(C)S | COC(=O)[CH-]CC(C)S | 365.2 |
| carbamoyl | CC(S)CCC(N)=O | CC(S)C[CH-]C(N)=O | 366.1 |
| cyano | CC(S)CCC#N | CC(S)C[CH-]C#N | 367.8 |

| substituent | molecule | product | deprotonation enthalpy (kcal/mol) |
| --- | --- | --- | --- |
| nitro | CC(C)(C)N1CCOC([N+](=O)[O-])C1 | CC(C)(C)N1CCO[C-]([N+](=O)[O-])C1 | 357.7 |
| formyl | CC(C)(C)N1CCOC(C=O)C1 | CC(C)(C)N1CCO[C-](C=O)C1 | 363.9 |
| acetyl | CC(=O)C1CN(C(C)(C)C)CCO1 | CC(=O)[C-]1CN(C(C)(C)C)CCO1 | 367.1 |
| carboxy | CC(C)(C)N1CCOC(C(=O)O)C1 | CC(C)(C)N1CCO[C-](C(=O)O)C1 | 369.6 |
| methylsulfonyl | CC(C)(C)N1CCOC(S(C)(=O)=O)C1 | CC(C)(C)N1CCO[C-](S(C)(=O)=O)C1 | 370.5 |
| methoxycarbonyl | COC(=O)C1CN(C(C)(C)C)CCO1 | COC(=O)[C-]1CN(C(C)(C)C)CCO1 | 372.1 |
| cyano | CC(C)(C)N1CCOC(C#N)C1 | CC(C)(C)N1CCO[C-](C#N)C1 | 373.6 |
| carbamoyl | CC(C)(C)N1CCOC(C(N)=O)C1 | CC(C)(C)N1CCO[C-](C(N)=O)C1 | 376.3 |